# Computed heats of reaction (isolated molecules, 298.15 K, ±0.6 kcal/mol)

reaction: type, ΔH (kcal/mol), Gibbs energy of reaction (kcal/mol), log10 K
- CC(O)C(=O)OCN + ClCl (chlorine) → CC(O)C(=O)OC(N)Cl + Cl (hydrogen chloride): chlorination of a saturated carbon, -28.4, -28.1, 20.6
- CC(O)C(=O)OCN + O (water) → CC(O)C(=O)O (lactic acid) + NCO: hydrolysis of the C(=O)-O bond, 5.8, 4.1, -3.0
- C[SiH2]NC(C)=O + ClCl (chlorine) → CC(=O)N[SiH2]CCl + Cl (hydrogen chloride): chlorination of a saturated carbon, -24.9, -24.2, 17.7
- C[SiH2]NC(C)=O + ClCl (chlorine) → C[SiH2]NC(=O)CCl + Cl (hydrogen chloride): chlorination of a saturated carbon, -26.9, -26.0, 19.0
- O=[N+]([O-])C=CCl + BrBr (bromine) → O=[N+]([O-])C(Br)C(Cl)Br: addition of bromine to the C=C bond, -19.4, -8.0, 5.8
- O=[N+]([O-])C=CCl + C=CC=C (1,3-butadiene) → O=[N+]([O-])C1CC=CCC1Cl: Diels-Alder reaction with 1,3-butadiene, -46.4, -31.7, 23.2
- C#CN1CCN(C)CC1 + ClCl (chlorine) → C#CN1CCN(CCl)CC1 + Cl (hydrogen chloride): chlorination of a saturated carbon, -33.6, -33.2, 24.3
- C#CN1CCN(C)CC1 + ClCl (chlorine) → C#CN1CCN(C)C(Cl)C1 + Cl (hydrogen chloride): chlorination of a saturated carbon, -34.1, -33.7, 24.7
- CC(=O)c1cscc1O + C (methane) → CC (ethane) + O=Cc1cscc1O: exchange of groups with methane, 10.2, 9.7, -7.1
- CC(=O)c1cscc1O + O[N+](=O)[O-] (nitric acid) → CC(=O)c1c(O)csc1[N+](=O)[O-] + O (water): nitration of the aromatic ring with nitric acid, -17.1, -15.8, 11.5
- COc1cccn1CO → COc1cccn1C=O + [H][H] (hydrogen): loss of hydrogen from the alcohol, 9.7, 1.5, -1.1
- COc1cccn1CO + O[N+](=O)[O-] (nitric acid) → COc1c([N+](=O)[O-])ccn1CO + O (water): nitration of the aromatic ring with nitric acid, -28.6, -27.1, 19.9